# Reaction thermochemistry (computed, gas phase, 298.15 K, ±0.03 eV)

reaction,type,ΔH (eV),Gibbs energy of reaction (eV)
CC1CN(CN)CCO1 + COC=O = COC(=O)C1CN(CN)CCO1 + C,reverse of the exchange of groups with methane,-0.195,-0.098
COC(=O)C1OCCN(CO)C1Cl + Cl = COC(=O)C1CN(CO)CCO1 + ClCl,reverse of the chlorination of a saturated carbon,1.430,1.405
CO + O=C(O)C1CN(Cc2ccccc2)CCO1 = COC(=O)C1CN(Cc2ccccc2)CCO1 + O,reverse of the hydrolysis of the C(=O)-O bond,-0.181,-0.112